# Conformers of CC(=O)/C=C\C(=O)CP(C)C, calculated (gas phase, atoms numbered as in the SMILES, hydrogens last, ±0.1 kcal/mol)

conformer: shape, ΔE (kcal/mol)
- 1: C1-C2-C4-C5 180°; C4-C5-C6-O7 -105°; C5-C6-C8-P9 81°; C6-C8-P9-C10 76°, 0.00
- 2: C1-C2-C4-C5 85°; C4-C5-C6-O7 -3°; C5-C6-C8-P9 -72°; C6-C8-P9-C10 -169°, 0.16
- 3: C1-C2-C4-C5 83°; C4-C5-C6-O7 -1°; C5-C6-C8-P9 77°; C6-C8-P9-C10 74°, 0.23
- 4: C1-C2-C4-C5 -175°; C4-C5-C6-O7 97°; C5-C6-C8-P9 179°; C6-C8-P9-C10 -69°, 1.18